**Geometry (computed, gas phase, Å, at the energy minimum)**

18
C5H8N2O3
H 0.4044 -1.8611 -0.4239
H 2.3821 0.9138 -1.2686
H -1.6829 0.4292 -0.9221
C -0.9896 0.1780 -1.7268
O 1.3212 0.9281 2.2583
C -0.0279 -0.5389 1.1252
H 1.7782 -0.8684 0.0948
N 0.2452 0.7960 1.6980
C 0.7113 -0.8571 -0.1302
C 0.4197 0.1446 -1.2204
O -1.3667 -0.8116 2.8587
H -1.2833 -0.7995 -2.1132
H -1.1025 0.9143 -2.5186
N -0.8310 -1.3398 1.6916
O -0.6018 1.6545 1.5335
H 1.1767 1.6840 -2.4409
C 1.3780 0.9563 -1.6675
H -1.9311 -1.5223 3.1719

Structure: C=C(C)C/C(=N/O)[N+](=O)[O-]

18
C5H8N2O3
C -2.0685 -0.2587 0.9164
H 0.4996 1.6910 0.8417
H -2.7190 0.4136 1.4582
H -0.8056 1.7531 2.0330
C -0.0786 1.1009 1.5551
H -2.5224 -1.0956 0.4047
N -0.2935 -0.1604 -2.2413
C 0.1547 -0.9878 0.1080
H 3.4951 0.3829 -0.6607
C 0.6652 -0.3173 -1.1224
O -1.1546 -1.0265 -2.3201
H -0.3826 -1.8856 -0.1852
H 0.6226 0.7440 2.3112
O 2.6814 0.0040 -0.3178
H 1.0188 -1.2641 0.7099
C -0.7521 -0.0534 0.8770
N 1.8102 0.1673 -1.3826
O -0.1708 0.7928 -2.9849

Structure: C=C(C)C/C(=N\O)[N+](=O)[O-]

18
C7H7NO3
H -0.8177 -0.5088 -2.6613
C -0.5306 -0.3827 -1.6255
H -0.6715 -1.3505 0.2949
O -1.8747 -3.3266 -0.3448
H -0.6672 1.5367 3.0663
H -0.3345 1.7237 -1.5813
C 0.2365 0.8514 -1.2542
H 2.6767 0.5890 0.4977
C -0.8734 -1.3299 -0.7626
C 1.7078 0.8262 0.9002
C 1.3617 1.0460 2.2735
H 1.1670 0.8657 -1.8240
O -1.9092 -2.6054 -2.3920
H 2.0129 1.0142 3.1281
O -0.4735 1.2706 1.0230
C 0.5632 0.9751 0.1881
N -1.6078 -2.5038 -1.2119
C 0.0343 1.3093 2.2858

Structure: O=[N+]([O-])/C=C/Cc1ccco1

18
C7H7NO3
C -0.4657 0.2035 2.2007
H -0.2922 -0.7369 2.6930
C -0.6599 1.4876 2.8086
C -0.4372 -0.5101 -0.3090
H 1.1151 0.8653 -1.0613
N 0.8438 -2.1493 -2.5938
H -1.0149 3.4177 1.7441
H -0.3146 -1.5324 0.0393
H -1.3682 -0.5014 -0.8813
C -0.5453 0.3976 0.8616
H -0.6652 1.7239 3.8572
O 1.5528 -2.7113 -3.4189
O -0.7716 1.7152 0.5909
H 2.0788 -0.4648 -2.8039
C -0.8380 2.3597 1.7898
C 0.6925 -0.1195 -1.2191
C 1.2545 -0.8140 -2.2064
O -0.1647 -2.6309 -2.0916

Structure: O=[N+]([O-])/C=C\Cc1ccco1

31
C12H15NO3
H 2.0653 3.0316 -2.1658
H 0.7630 -0.2851 -4.1982
C -0.5463 0.3194 -2.6043
C 0.2083 2.2446 -1.4293
H -2.6155 0.3817 -0.9977
H -1.9205 -2.2016 2.5132
C 1.7990 -1.0365 0.9915
H 2.3453 -0.4165 -1.0598
C 0.7084 -1.6839 1.7943
C -1.9429 1.1737 -0.6723
C 1.3084 2.2657 -2.2758
H -0.0266 0.1880 2.5708
C -0.4172 -0.7213 2.1138
H 0.3182 -2.5435 1.2467
C 1.8679 -1.1800 -0.4591
N 1.5128 1.3772 -3.2536
C -1.4939 0.8915 0.7431
C 0.5874 0.4278 -3.4027
O -1.5391 1.6840 1.6489
O -0.9988 -0.3496 0.8395
H 0.1031 2.9914 -0.6532
H -2.4795 2.1193 -0.6611
C -1.4897 -1.3234 2.9929
O 2.7478 -1.9205 0.3968
C -0.7499 1.2466 -1.5901
H 2.2455 -0.1499 1.4330
H -1.2545 -0.4805 -2.7724
H 1.1110 -1.7741 -0.9552
H -2.2775 -0.5978 3.1831
H -1.0614 -1.6252 3.9479
H 1.1219 -2.0529 2.7353

Structure: C[C@@H](C[C@@H]1CO1)OC(=O)Cc1ccncc1